# Geometry of C[C@@H](O)c1n[nH]c2c1[C@](NO)(OCc1cnsn1)[C@@H](P(C)C)C2, C13H20N5O3PS, computed (isolated molecules, Å, at the energy minimum)

43
C[C@@H](O)c1n[nH]c2c1[C@](NO)(OCc1cnsn1)[C@@H](P(C)C)C2
H -3.945 1.972 0.143
O 1.066 0.121 1.547
H 2.436 1.553 -0.158
C -0.734 -0.883 0.221
C -0.865 1.357 1.013
C -0.448 -2.350 -2.903
H -0.438 -1.267 -3.035
C -3.251 2.807 0.226
H 0.316 3.840 -0.269
H 0.207 -2.798 -3.647
H -3.623 3.607 -0.415
N -2.007 -2.705 -0.125
H -2.907 0.961 1.812
N 5.123 -1.626 -0.190
S 5.139 -0.002 -0.250
H -0.924 4.317 0.915
N 3.709 0.286 0.486
N 0.910 0.605 -0.737
C 0.036 -2.713 -1.507
H 0.022 -3.796 -1.391
H -1.137 4.697 -0.806
C 0.157 0.297 0.467
H -1.594 0.321 2.793
H 2.105 -1.243 2.577
H 1.340 -1.891 1.123
H -3.496 -2.118 1.140
H 3.751 -3.023 0.517
H -0.345 2.033 1.691
C 3.176 -0.884 0.790
C -0.861 -2.116 -0.459
N -2.605 -1.862 0.758
O 1.600 1.843 -0.561
P -1.585 2.355 -0.403
C -0.751 3.961 -0.102
C -1.869 -0.761 0.973
H 1.424 -1.349 -1.349
C 3.995 -1.979 0.394
C 1.875 -1.032 1.532
H 0.237 0.818 -1.470
O 1.384 -2.318 -1.308
H -3.233 3.169 1.255
H -1.466 -2.704 -3.054
C -1.924 0.500 1.769

Rotational constants (GHz): 0.330, 0.182, 0.142